**Geometry, calculated (gas phase, Å, at the energy minimum)**

27
C10H15NO
C 0.976 -2.703 0.405
H 1.091 1.976 -2.819
H 1.497 -2.573 -0.542
H -2.814 1.302 -1.118
O 0.264 -0.506 0.105
H 1.511 -0.966 3.719
C 0.470 -1.211 3.552
C 0.848 -1.345 1.094
H -0.661 0.424 -1.989
H -0.017 -3.097 0.191
C -2.232 1.872 -1.840
H -0.014 3.338 -2.630
C 0.252 0.826 0.431
C 0.042 2.266 -2.828
H 0.629 1.069 1.416
C -0.754 1.491 -1.780
C -0.000 -1.416 2.325
H -0.174 2.777 -0.065
H -2.639 1.689 -2.835
C 1.709 -3.657 1.232
H -1.043 -1.664 2.160
H -0.166 -1.296 4.421
H -0.357 2.090 -3.827
N 2.304 -4.392 1.896
H 1.846 -0.976 1.351
H -2.361 2.933 -1.615
C -0.203 1.750 -0.412
SMILES: C=C[C@@H](CC#N)O/C=C\C(C)C

22
C8H10N2O2
C 1.005 -2.705 -0.559
C 1.108 1.822 1.506
C -1.938 0.092 1.049
C -0.395 1.425 -0.403
H 2.066 -2.565 1.156
H -2.847 0.013 1.626
H -0.241 -2.543 -2.316
H -0.821 -0.213 -2.235
H 1.395 2.629 -0.393
H 0.048 3.329 0.513
C -0.160 -0.648 -1.494
H -2.313 2.067 0.443
H -1.285 -0.768 1.022
O 1.233 -3.887 -0.758
C 0.567 2.402 0.277
N 1.467 -2.050 0.537
C -1.644 1.215 0.400
C 0.160 -1.944 -1.513
N 1.539 1.324 2.456
H 1.362 -1.059 0.650
O 0.345 0.227 -0.582
H -0.651 1.838 -1.384
SMILES: C=C[C@@H](CC#N)O/C=C\C(N)=O

21
C8H10FNO
N 1.619 3.755 1.276
H 0.422 1.003 -0.523
H 2.820 1.069 0.157
H -1.008 -3.195 -2.071
H -0.189 -0.153 2.258
H -1.502 2.043 0.556
C -0.327 0.529 1.427
H -2.100 1.382 2.173
C -1.367 1.357 1.382
C 0.758 0.512 0.394
H 2.357 0.733 1.825
H -2.550 -2.376 -1.744
C 0.381 -1.570 -0.685
C 2.031 1.200 0.896
H -1.282 -0.302 -1.026
O 1.185 -0.814 0.101
C -0.805 -1.253 -1.208
C -1.519 -2.233 -2.064
F -1.574 -1.778 -3.382
C 1.813 2.626 1.119
H 0.836 -2.535 -0.862
SMILES: C=C[C@@H](CC#N)O/C=C/CF

31
C14H15NO
H -0.269 -0.997 -0.189
H 1.170 -2.918 3.582
H -2.625 0.072 -2.958
C -1.826 1.119 -1.268
C -1.018 -0.528 0.433
C -1.162 2.274 -0.851
H 0.750 -2.361 1.182
H -1.592 0.075 2.376
H -0.923 2.397 0.198
C -2.212 0.060 -0.262
H -2.768 -0.727 -0.776
O 0.151 -0.911 2.526
C 2.114 -0.711 1.127
H -2.887 0.488 0.483
H 2.359 -1.900 -0.593
N 3.698 -4.016 2.064
C -2.112 0.964 -2.621
H -1.976 1.805 -4.591
H 3.338 -0.334 -0.543
C 1.903 -2.360 3.002
H -0.808 3.850 -3.831
C -0.863 -0.427 1.754
C 1.185 -1.626 1.866
H 2.377 -1.635 3.663
C -0.801 3.254 -1.766
C 2.913 -3.283 2.490
H -0.291 4.144 -1.426
C -1.091 3.089 -3.118
H 2.389 0.196 1.655
C -1.747 1.942 -3.544
C 2.628 -0.993 -0.066
SMILES: C=C[C@@H](CC#N)O/C=C/Cc1ccccc1

26
C9H14NOP
C -0.325 -1.124 -0.247
H 1.191 -2.864 1.475
H -1.452 1.232 0.444
H -1.525 2.758 -0.439
C -0.335 2.780 1.283
H -1.185 -2.241 2.270
N 0.127 3.303 2.205
H 1.026 1.087 -0.227
H 2.697 2.797 -0.436
H -2.668 -2.338 1.296
C 0.901 2.762 -1.533
C -0.530 -0.532 -1.431
C -1.703 -2.803 1.491
C 0.271 1.617 -0.811
C 0.857 -3.481 0.640
C -0.866 2.088 0.112
H 0.727 -4.505 0.989
H 2.513 4.099 -1.733
H 1.624 -3.480 -0.133
H -1.882 -3.817 1.850
H 0.302 3.211 -2.316
C 2.101 3.243 -1.221
O -0.279 0.749 -1.796
P -0.729 -2.877 -0.066
H 0.087 -0.584 0.600
H -0.946 -1.079 -2.266
SMILES: C=C[C@@H](CC#N)O/C=C/P(C)C

26
C9H14NOP
H -1.844 0.597 -0.591
C 0.702 -1.714 2.068
H -2.163 0.410 1.803
C -0.969 2.166 -3.175
H -1.265 0.517 4.396
P 0.221 -0.004 2.545
O 0.205 0.248 -0.497
H 1.178 -1.704 1.090
H -1.638 1.433 -3.608
H -0.530 -0.265 -2.357
C 1.854 -1.473 -1.949
C -0.010 1.805 -2.327
H 0.650 2.542 -1.884
C -0.755 -0.383 4.055
C 1.618 -0.082 -2.334
C -1.164 0.280 1.406
H -1.491 -1.169 3.882
C -1.022 0.394 0.085
H -0.160 -2.381 2.039
H -1.111 3.198 -3.460
C 0.229 0.386 -1.912
H 2.367 0.549 -1.856
H 1.422 -2.089 2.796
N 2.022 -2.576 -1.648
H -0.076 -0.702 4.845
H 1.728 0.015 -3.413
SMILES: C=C[C@@H](CC#N)O/C=C\P(C)C